Geometry and vibrations, calculated (gas phase, Å, at the energy minimum)

CCO[C@]1(C#CO)O[C@@]2(C)CO[C@H]2[C@H]1S(C)(=O)=O, C11H16O6S

Frequencies (harmonic, cm-1): 41, 52, 63, 70, 97, 104, 128, 148, 166, 180, 212, 228, 240, 256, 262, 283, 296, 308, 326, 349, 362, 374, 406, 419, 428, 472, 476, 508, 542, 583, 663, 682, 721, 744, 814, 824, 844, 871, 901, 911, 954, 972, 979, 985, 990, 1014, 1032, 1062, 1083, 1099, 1114, 1151, 1156, 1165, 1191, 1195, 1220, 1246, 1266, 1273, 1286, 1293, 1307, 1340, 1349, 1363, 1376, 1380, 1403, 1418, 1433, 1453, 1476, 1493, 1494, 1504, 1510, 1514, 1537, 2347, 3034, 3045, 3049, 3054, 3063, 3078, 3094, 3108, 3118, 3123, 3128, 3136, 3143, 3164, 3205, 3674
Zero-point energy: 168.7 kcal/mol
Entropy at 298.15 K (vibrations below 60 cm^-1 counted as 60): 579.0 J/(mol K)
Rotational constants (GHz): 0.486, 0.401, 0.269

34
CCO[C@]1(C#CO)O[C@@]2(C)CO[C@H]2[C@H]1S(C)(=O)=O
H -1.795 -2.174 -0.689
C 0.699 -0.240 -1.640
C 0.340 3.228 0.371
C 1.169 0.960 -2.456
C 0.783 -1.617 -2.240
H 0.617 -2.376 -1.480
H 1.765 -1.772 -2.687
O 1.965 1.442 -1.346
H 1.324 -0.198 1.516
H 1.800 0.711 -3.310
H -1.158 -3.669 1.906
C -2.110 1.225 1.862
C -1.583 0.576 0.996
H -0.516 -4.081 0.313
O 0.355 2.081 2.692
H 0.946 3.301 -0.524
H -2.245 -4.244 0.636
H -1.824 2.371 3.239
C -0.484 -0.119 0.335
O 2.505 2.294 1.500
H 0.337 4.159 0.933
H 2.624 -0.337 -0.446
H 0.385 1.661 -2.740
H -0.675 2.906 0.154
H 0.029 -1.727 -3.019
O -2.598 1.987 2.796
O -0.579 0.043 -1.068
O -0.412 -1.479 0.680
C -1.595 -2.222 0.383
C 0.923 0.422 0.714
H -2.439 -1.770 0.909
C 1.713 0.241 -0.584
S 1.094 2.058 1.454
C -1.362 -3.640 0.838

C=C[C@H](O/C=C/CO)OC(C)=O, C8H12O4

Frequencies (harmonic, cm-1): 28, 38, 58, 65, 82, 108, 120, 151, 220, 234, 290, 313, 342, 380, 414, 424, 496, 568, 600, 629, 676, 709, 835, 929, 936, 949, 966, 974, 994, 1008, 1036, 1042, 1072, 1093, 1140, 1189, 1213, 1232, 1284, 1312, 1316, 1353, 1366, 1384, 1387, 1413, 1428, 1480, 1480, 1487, 1517, 1701, 1706, 1797, 3018, 3066, 3103, 3105, 3142, 3153, 3183, 3186, 3191, 3198, 3249, 3835
Zero-point energy: 122.1 kcal/mol
Entropy at 298.15 K (vibrations below 60 cm^-1 counted as 60): 494.5 J/(mol K)
Rotational constants (GHz): 1.188, 0.599, 0.454

24
C=C[C@H](O/C=C/CO)OC(C)=O
C -0.263 -0.617 -2.954
O 0.810 -0.026 -0.955
H -0.641 -1.560 -2.562
H -0.946 -0.228 -3.700
H 2.855 3.663 -0.370
H 1.026 3.471 -0.176
C -0.144 0.364 -1.829
O 1.290 -0.044 1.266
H 0.715 -0.806 -3.390
H -2.890 -1.074 2.393
C -2.011 -1.645 2.100
H -1.376 -0.215 0.542
O -0.809 1.359 -1.694
H 0.596 -1.344 2.630
H -1.562 -2.059 3.008
H 0.079 1.367 0.379
C 0.254 -0.758 1.788
H 3.131 1.232 -0.041
O -2.508 -2.684 1.263
C 0.996 0.808 0.202
C 2.160 1.710 -0.015
C 2.008 3.019 -0.193
H -1.748 -3.155 0.914
C -1.020 -0.780 1.393

C=C[C@H](O/C=C\CO)OC(C)=O, C8H12O4

Frequencies (harmonic, cm-1): 47, 54, 60, 71, 88, 104, 131, 155, 186, 262, 278, 340, 370, 411, 469, 473, 523, 588, 618, 649, 676, 725, 783, 926, 929, 938, 945, 963, 990, 1006, 1014, 1031, 1057, 1076, 1095, 1139, 1213, 1234, 1254, 1269, 1312, 1361, 1369, 1379, 1412, 1421, 1442, 1480, 1482, 1490, 1516, 1702, 1711, 1814, 3042, 3060, 3101, 3126, 3139, 3152, 3172, 3182, 3186, 3207, 3248, 3795
Zero-point energy: 122.1 kcal/mol
Entropy at 298.15 K (vibrations below 60 cm^-1 counted as 60): 488.5 J/(mol K)
Rotational constants (GHz): 1.074, 0.769, 0.581

24
C=C[C@H](O/C=C\CO)OC(C)=O
H 2.359 1.157 1.155
C -1.026 -0.470 2.255
C -1.031 -1.091 1.080
C 2.793 0.631 0.305
H -0.781 -2.136 0.939
H -2.214 1.268 1.872
H 3.019 1.364 -0.465
O -1.371 -0.404 -0.068
O 0.707 0.296 -0.718
C 1.793 -0.355 -0.206
C -1.001 0.059 -2.337
H -0.664 -1.640 -3.531
H -0.790 -1.053 3.134
C -1.280 1.008 2.375
H -1.382 1.069 -2.265
C -1.047 -0.630 -3.473
O -0.207 1.784 1.851
C -0.421 -0.509 -1.092
H 3.692 0.107 0.609
H -1.468 -0.204 -4.371
H -1.369 1.291 3.420
H -0.120 1.547 0.923
O 1.895 -1.551 -0.179
H -0.085 -1.538 -1.215

CS(=O)(=O)[C@H]1C(=O)OC[C@H]1Cc1ccccc1, C12H14O4S

Frequencies (harmonic, cm-1): 30, 44, 58, 67, 88, 126, 159, 173, 201, 219, 232, 282, 298, 350, 356, 404, 411, 463, 492, 508, 542, 574, 628, 629, 676, 703, 714, 766, 786, 801, 839, 861, 874, 901, 933, 943, 979, 987, 990, 1007, 1019, 1049, 1050, 1069, 1089, 1108, 1121, 1168, 1174, 1199, 1211, 1214, 1226, 1237, 1242, 1286, 1323, 1334, 1357, 1360, 1369, 1374, 1392, 1417, 1454, 1460, 1487, 1494, 1523, 1533, 1633, 1654, 1831, 3039, 3065, 3066, 3084, 3117, 3118, 3158, 3165, 3169, 3171, 3188, 3194, 3197, 3209
Zero-point energy: 155.1 kcal/mol
Entropy at 298.15 K (vibrations below 60 cm^-1 counted as 60): 526.8 J/(mol K)
Rotational constants (GHz): 0.929, 0.244, 0.222

31
CS(=O)(=O)[C@H]1C(=O)OC[C@H]1Cc1ccccc1
H 1.198 0.930 -0.153
C -0.679 -0.030 0.313
C 2.150 -1.364 -1.031
H 3.231 -2.728 -2.285
H -1.942 1.212 1.646
H 1.090 -2.029 2.111
O -3.894 1.371 -0.232
H -1.014 -0.842 0.964
C -2.211 3.892 0.438
C 2.762 -3.603 -0.382
C 1.551 -2.185 1.143
C 2.758 -2.581 -1.324
C -2.805 0.877 -0.307
C -1.076 -0.386 -1.119
S -0.890 2.746 0.221
C 0.829 0.142 0.503
H -1.770 4.863 0.225
H -2.552 3.846 1.468
C 1.537 -1.153 0.203
H -3.015 3.662 -0.253
H 2.165 -4.188 1.597
H 3.236 -4.548 -0.607
H -0.512 0.194 -1.848
O 0.102 3.018 1.220
H -0.992 -1.446 -1.335
O -2.467 -0.028 -1.236
C -1.615 1.150 0.610
H 2.158 -0.568 -1.765
C 2.158 -3.401 0.855
H 1.031 0.458 1.526
O -0.522 2.719 -1.167

C=Cc1ccnc(-c2ccccc2)n1, C12H10N2

Frequencies (harmonic, cm-1): 26, 81, 97, 113, 198, 223, 224, 329, 410, 418, 434, 466, 471, 571, 594, 626, 655, 702, 728, 738, 785, 824, 867, 868, 881, 956, 969, 1002, 1004, 1004, 1011, 1013, 1019, 1046, 1059, 1096, 1114, 1139, 1172, 1194, 1221, 1244, 1312, 1328, 1342, 1350, 1427, 1445, 1466, 1496, 1534, 1593, 1614, 1637, 1652, 1685, 3160, 3173, 3175, 3182, 3193, 3204, 3211, 3219, 3221, 3259
Zero-point energy: 119.3 kcal/mol
Entropy at 298.15 K (vibrations below 60 cm^-1 counted as 60): 437.4 J/(mol K)
Rotational constants (GHz): 1.476, 0.443, 0.341

24
C=Cc1ccnc(-c2ccccc2)n1
H 3.824 0.839 1.107
C -2.893 -0.185 -0.109
C 1.190 1.880 2.964
C -1.323 -1.066 -1.647
N -1.916 0.319 0.638
C 2.798 0.988 1.412
H 1.978 -0.078 -0.267
C -0.664 0.104 0.202
H -0.874 1.502 2.484
H -1.813 -2.185 -3.445
C 2.513 1.693 2.577
H 1.109 -1.649 -2.694
C 1.768 0.472 0.638
C 0.276 -2.024 -3.270
H -3.903 -0.013 0.241
C -0.978 -1.807 -2.867
C -2.654 -0.893 -1.276
H 3.316 2.093 3.179
C 0.157 1.365 2.193
C 0.438 0.656 1.023
H 0.479 -2.577 -4.175
H -3.461 -1.295 -1.870
H 0.963 2.427 3.868
N -0.331 -0.565 -0.903

CC(=O)N[C@H]1[C@@H](CCO)c2cc(C(F)F)c(NN)cc2[C@H]1Cl, C14H18ClF2N3O2

Frequencies (harmonic, cm-1): 34, 38, 52, 54, 68, 72, 76, 96, 109, 122, 145, 156, 168, 180, 198, 218, 234, 249, 287, 297, 328, 357, 379, 388, 409, 434, 455, 466, 470, 504, 512, 540, 571, 594, 613, 620, 652, 662, 708, 724, 741, 777, 800, 825, 842, 872, 890, 907, 938, 941, 956, 981, 1015, 1051, 1060, 1063, 1075, 1100, 1119, 1129, 1146, 1180, 1181, 1200, 1204, 1226, 1247, 1253, 1267, 1277, 1290, 1298, 1325, 1328, 1339, 1346, 1353, 1364, 1380, 1387, 1406, 1410, 1423, 1445, 1478, 1480, 1490, 1494, 1512, 1533, 1548, 1550, 1632, 1674, 1691, 1728, 3014, 3035, 3043, 3057, 3059, 3087, 3089, 3103, 3123, 3138, 3156, 3202, 3209, 3448, 3565, 3613, 3620, 3753
Zero-point energy: 201.2 kcal/mol
Entropy at 298.15 K (vibrations below 60 cm^-1 counted as 60): 651.9 J/(mol K)
Rotational constants (GHz): 0.415, 0.157, 0.123

40
CC(=O)N[C@H]1[C@@H](CCO)c2cc(C(F)F)c(NN)cc2[C@H]1Cl
H -0.570 -1.338 2.532
H 1.811 -4.990 -1.502
F 0.199 4.564 -1.182
C 1.979 -3.381 -0.133
C -0.563 -1.118 1.469
C 1.238 -0.467 -2.918
H -3.940 2.291 2.387
Cl -1.948 -2.081 0.800
C -1.609 1.231 1.717
H 1.546 -1.182 1.507
F -1.935 4.726 -0.746
H -3.073 2.966 3.606
C 0.437 -1.040 -1.761
H -2.249 0.921 2.530
H 2.893 -5.293 -0.151
H 1.966 -0.230 -0.509
C 0.915 -0.493 -0.409
O 2.916 -2.674 -0.480
N -3.484 3.143 2.700
H 1.134 -5.373 0.092
H -0.517 5.030 0.610
H 0.090 -3.458 0.635
O 2.632 -0.675 -2.778
C -0.723 4.351 -0.219
C -0.736 0.326 1.126
N -2.462 3.519 1.809
C -1.639 2.541 1.243
C -0.758 2.914 0.202
H -0.624 -0.830 -1.910
H 0.881 -0.909 -3.853
C 0.102 1.992 -0.375
H 0.545 -2.126 -1.780
C 0.104 0.676 0.079
N 0.903 -2.878 0.517
C 0.771 -1.468 0.790
H 2.786 -1.442 -2.214
H -2.819 4.184 1.144
H 0.774 2.313 -1.157
H 1.088 0.613 -2.991
C 1.937 -4.857 -0.429